Calculated bond lengths and angles (gas phase, atoms numbered as in the SMILES, hydrogens last):

N#Cc1ncc(C(=O)c2cnnc(OCC=O)c2)cc1O:

bond: length (Å)
N1#C2: 1.159
C2-C3: 1.439
C3:N4: 1.335
N4:C5: 1.328
C5:C6: 1.401
C6-C7: 1.495
C7=O8: 1.214
C7-C9: 1.493
C9:C10: 1.409
C10:N11: 1.318
N11:N12: 1.343
N12:C13: 1.315
C13-O14: 1.345
O14-C15: 1.414
C15-C16: 1.510
C16=O17: 1.202
C13:C18: 1.404
C6:C19: 1.388
C19:C20: 1.388
C20-O21: 1.345
C20:C3: 1.402
C18:C9: 1.370
C5-H22: 1.081
C10-H23: 1.080
C15-H24: 1.090
C15-H25: 1.090
C16-H26: 1.104
C18-H27: 1.080
C19-H28: 1.081
O21-H29: 0.965

angle: value (degrees)
N1-C2-C3: 172.3
C2-C3-N4: 118.6
C2-C3-C20: 117.2
N4-C3-C20: 124.3
C3-N4-C5: 117.4
N4-C5-C6: 122.9
C5-C6-C7: 122.7
C5-C6-C19: 119.2
C7-C6-C19: 118.0
C6-C7-O8: 120.4
C6-C7-C9: 119.7
O8-C7-C9: 119.9
C7-C9-C10: 118.8
C7-C9-C18: 123.7

N#Cc1ncc(/C=C/c2c(Cl)cnnc2Cl)nn1:

bond: length (Å)
N1#C2: 1.156
C2-C3: 1.443
C3:N4: 1.337
N4:C5: 1.320
C5:C6: 1.402
C6-C7: 1.462
C7=C8: 1.340
C8-C9: 1.463
C9:C10: 1.386
C10-Cl11: 1.720
C10:C12: 1.397
C12:N13: 1.322
N13:N14: 1.335
N14:C15: 1.316
C15-Cl16: 1.722
C6:N17: 1.338
N17:N18: 1.322
N18:C3: 1.335
C15:C9: 1.415
C5-H19: 1.083
C7-H20: 1.081
C8-H21: 1.082
C12-H22: 1.080

angle: value (degrees)
N1-C2-C3: 179.6
C2-C3-N4: 117.2
C2-C3-N18: 115.5
N4-C3-N18: 127.3
C3-N4-C5: 114.1
N4-C5-C6: 121.4
C5-C6-C7: 121.1
C5-C6-N17: 120.3
C7-C6-N17: 118.6
C6-C7-C8: 122.4
C7-C8-C9: 125.1
C8-C9-C10: 126.6
C8-C9-C15: 120.4
C10-C9-C15: 113.0

N#Cc1ncc(/C=C\c2c(Cl)cnnc2Cl)nn1:

bond: length (Å)
N1#C2: 1.156
C2-C3: 1.443
C3:N4: 1.339
N4:C5: 1.319
C5:C6: 1.404
C6-C7: 1.460
C7=C8: 1.340
C8-C9: 1.471
C9:C10: 1.381
C10-Cl11: 1.715
C10:C12: 1.395
C12:N13: 1.324
N13:N14: 1.334
N14:C15: 1.317
C15-Cl16: 1.724
C6:N17: 1.336
N17:N18: 1.324
N18:C3: 1.333
C15:C9: 1.407
C5-H19: 1.083
C7-H20: 1.083
C8-H21: 1.083
C12-H22: 1.080

angle: value (degrees)
N1-C2-C3: 179.5
C2-C3-N4: 117.1
C2-C3-N18: 115.6
N4-C3-N18: 127.3
C3-N4-C5: 114.1
N4-C5-C6: 121.5
C5-C6-C7: 120.3
C5-C6-N17: 120.2
C7-C6-N17: 119.5
C6-C7-C8: 127.9
C7-C8-C9: 128.2
C8-C9-C10: 125.4
C8-C9-C15: 120.8
C10-C9-C15: 113.6